## Computed conformers (isolated molecules, atoms numbered as in the SMILES, hydrogens last, from a machine-learned potential, ±0.1 kcal/mol)

### CCC(=S)OCc1ccccc1

conformer,shape,energy above the lowest (kcal/mol)
1,C1-C2-C3-S4 102°; C2-C3-O5-C6 177°; C3-O5-C6-C7 -179°; O5-C6-C7-C8 -97°,0.00
2,C1-C2-C3-S4 102°; C2-C3-O5-C6 178°; C3-O5-C6-C7 -180°; O5-C6-C7-C8 99°,0.03
3,C1-C2-C3-S4 -96°; C2-C3-O5-C6 -171°; C3-O5-C6-C7 83°; O5-C6-C7-C8 61°,0.05
4,C1-C2-C3-S4 106°; C2-C3-O5-C6 -178°; C3-O5-C6-C7 83°; O5-C6-C7-C8 -122°,0.38
5,C1-C2-C3-S4 114°; C2-C3-O5-C6 -179°; C3-O5-C6-C7 97°; O5-C6-C7-C8 -97°,0.66

### CCCC(=S)OCC

conformer,shape,energy above the lowest (kcal/mol)
1,C1-C2-C3-C4 -60°; C2-C3-C4-S5 -72°; C3-C4-O6-C7 -177°; C4-O6-C7-C8 180°,0.00
2,C1-C2-C3-C4 179°; C2-C3-C4-S5 98°; C3-C4-O6-C7 178°; C4-O6-C7-C8 -179°,0.01
3,C1-C2-C3-C4 62°; C2-C3-C4-S5 -115°; C3-C4-O6-C7 -179°; C4-O6-C7-C8 -180°,0.09
4,C1-C2-C3-C4 61°; C2-C3-C4-S5 -114°; C3-C4-O6-C7 -177°; C4-O6-C7-C8 86°,0.55
5,C1-C2-C3-C4 -179°; C2-C3-C4-S5 -101°; C3-C4-O6-C7 -179°; C4-O6-C7-C8 -86°,0.63

### CCCC(=S)OCC(=O)O

conformer,shape,energy above the lowest (kcal/mol)
1,C1-C2-C3-C4 63°; C2-C3-C4-S5 -111°; C3-C4-O6-C7 -175°; C4-O6-C7-C8 76°; O6-C7-C8-O9 10°,0.00
2,C1-C2-C3-C4 -62°; C2-C3-C4-S5 -67°; C3-C4-O6-C7 179°; C4-O6-C7-C8 -76°; O6-C7-C8-O9 -11°,0.79
3,C1-C2-C3-C4 65°; C2-C3-C4-S5 -109°; C3-C4-O6-C7 -178°; C4-O6-C7-C8 74°; O6-C7-C8-O9 -167°,1.02
4,C1-C2-C3-C4 -179°; C2-C3-C4-S5 -97°; C3-C4-O6-C7 -176°; C4-O6-C7-C8 74°; O6-C7-C8-O9 -168°,1.06
5,C1-C2-C3-C4 -179°; C2-C3-C4-S5 -100°; C3-C4-O6-C7 -178°; C4-O6-C7-C8 180°; O6-C7-C8-O9 -1°,1.77

### CCCC(=S)OCC(F)(F)F

conformer,shape,energy above the lowest (kcal/mol)
1,C1-C2-C3-C4 -179°; C2-C3-C4-S5 -99°; C3-C4-O6-C7 -178°; C4-O6-C7-C8 179°; O6-C7-C8-F9 180°,0.00
2,C1-C2-C3-C4 -64°; C2-C3-C4-S5 115°; C3-C4-O6-C7 -180°; C4-O6-C7-C8 -180°; O6-C7-C8-F9 61°,0.07
3,C1-C2-C3-C4 -60°; C2-C3-C4-S5 -75°; C3-C4-O6-C7 -177°; C4-O6-C7-C8 178°; O6-C7-C8-F9 60°,0.09
4,C1-C2-C3-C4 61°; C2-C3-C4-S5 -116°; C3-C4-O6-C7 -176°; C4-O6-C7-C8 105°; O6-C7-C8-F9 -60°,1.00
5,C1-C2-C3-C4 180°; C2-C3-C4-S5 -103°; C3-C4-O6-C7 -173°; C4-O6-C7-C8 104°; O6-C7-C8-F9 -179°,1.10

### CCCC(=S)OCCC(=O)O

conformer,shape,energy above the lowest (kcal/mol)
1,C1-C2-C3-C4 -179°; C2-C3-C4-S5 -96°; C3-C4-O6-C7 -174°; C4-O6-C7-C8 177°; O6-C7-C8-C9 -68°,0.00
2,C1-C2-C3-C4 -179°; C2-C3-C4-S5 92°; C3-C4-O6-C7 178°; C4-O6-C7-C8 177°; O6-C7-C8-C9 -69°,0.31
3,C1-C2-C3-C4 62°; C2-C3-C4-S5 -121°; C3-C4-O6-C7 -180°; C4-O6-C7-C8 -84°; O6-C7-C8-C9 -68°,0.64
4,C1-C2-C3-C4 179°; C2-C3-C4-S5 99°; C3-C4-O6-C7 178°; C4-O6-C7-C8 180°; O6-C7-C8-C9 -179°,0.79
5,C1-C2-C3-C4 62°; C2-C3-C4-S5 -116°; C3-C4-O6-C7 -179°; C4-O6-C7-C8 -179°; O6-C7-C8-C9 180°,0.86

### CCCC(=S)OCCc1ccccc1

conformer,shape,energy above the lowest (kcal/mol)
1,C1-C2-C3-C4 -57°; C2-C3-C4-S5 129°; C3-C4-O6-C7 175°; C4-O6-C7-C8 -164°; O6-C7-C8-C9 61°,0.00
2,C1-C2-C3-C4 -180°; C2-C3-C4-S5 103°; C3-C4-O6-C7 178°; C4-O6-C7-C8 -83°; O6-C7-C8-C9 -57°,0.76
3,C1-C2-C3-C4 60°; C2-C3-C4-S5 -115°; C3-C4-O6-C7 -177°; C4-O6-C7-C8 85°; O6-C7-C8-C9 -179°,0.80
4,C1-C2-C3-C4 178°; C2-C3-C4-S5 94°; C3-C4-O6-C7 175°; C4-O6-C7-C8 -85°; O6-C7-C8-C9 -177°,0.87
5,C1-C2-C3-C4 64°; C2-C3-C4-S5 -113°; C3-C4-O6-C7 -180°; C4-O6-C7-C8 -177°; O6-C7-C8-C9 66°,1.11